## Conformers, calculated (gas phase, atoms numbered as in the SMILES, hydrogens last, ±0.4 kJ/mol)

### C[S@@](=O)CC(O)(O)[C@H]1CO1

conformer: shape, relative energy (kJ/mol)
1: C1-S2-C4-C5 -165°; S2-C4-C5-O6 68°; C4-C5-O6-H16 -48°; C4-C5-O7-H17 -173°; C4-C5-C8-C9 83°; hydrogen bond O6-H···O3 1.89 Å, 0.0
2: C1-S2-C4-C5 -163°; S2-C4-C5-O6 -57°; C4-C5-O6-H16 161°; C4-C5-O7-H17 -40°; C4-C5-C8-C9 -132°; hydrogen bond O7-H···O3 1.82 Å, 1.5
3: C1-S2-C4-C5 -73°; S2-C4-C5-O6 67°; C4-C5-O6-H16 92°; C4-C5-O7-H17 43°; C4-C5-C8-C9 -162°; hydrogen bond O6-H···O10 2.02 Å; hydrogen bond O7-H···O3 1.80 Å, 7.7
4: C1-S2-C4-C5 -163°; S2-C4-C5-O6 -174°; C4-C5-O6-H16 -179°; C4-C5-O7-H17 -44°; C4-C5-C8-C9 113°; hydrogen bond O7-H···O3 1.88 Å, 10.6
5: C1-S2-C4-C5 -67°; S2-C4-C5-O6 -6°; C4-C5-O6-H16 -31°; C4-C5-O7-H17 168°; C4-C5-C8-C9 -140°; hydrogen bond O6-H···O3 1.76 Å, 10.7

### C[S@@](=O)CC(O)(O)C=O

1: C1-S2-C4-C5 -162°; S2-C4-C5-O6 66°; C4-C5-O6-H15 -42°; C4-C5-O7-H16 157°; C4-C5-C8-O9 9°; hydrogen bond O6-H···O3 1.82 Å, 0.0
2: C1-S2-C4-C5 -167°; S2-C4-C5-O6 -57°; C4-C5-O6-H15 -145°; C4-C5-O7-H16 -46°; C4-C5-C8-O9 123°; hydrogen bond O6-H···O9 2.15 Å; hydrogen bond O7-H···O3 1.87 Å, 3.8
3: C1-S2-C4-C5 -164°; S2-C4-C5-O6 177°; C4-C5-O6-H15 -110°; C4-C5-O7-H16 -30°; C4-C5-C8-O9 -5°; hydrogen bond O7-H···O3 1.78 Å, 7.9
4: C1-S2-C4-C5 -170°; S2-C4-C5-O6 -65°; C4-C5-O6-H15 136°; C4-C5-O7-H16 164°; C4-C5-C8-O9 -138°; hydrogen bond O6-H···O9 1.99 Å, 10.0

### C[S@@](=O)CC(O)(O)CN

1: C1-S2-C4-C5 -76°; S2-C4-C5-O6 66°; C4-C5-O6-H15 162°; C4-C5-O7-H16 50°; C4-C5-C8-N9 -172°; hydrogen bond O6-H···N9 2.11 Å; hydrogen bond O7-H···O3 1.83 Å, 0.0
2: C1-S2-C4-C5 -76°; S2-C4-C5-O6 70°; C4-C5-O6-H15 -167°; C4-C5-O7-H16 41°; C4-C5-C8-N9 62°; hydrogen bond O7-H···O3 1.76 Å, 6.0
3: C1-S2-C4-C5 -79°; S2-C4-C5-O6 66°; C4-C5-O6-H15 -159°; C4-C5-O7-H16 45°; C4-C5-C8-N9 -60°; hydrogen bond O7-H···O3 1.79 Å, 7.6
4: C1-S2-C4-C5 -165°; S2-C4-C5-O6 -56°; C4-C5-O6-H15 166°; C4-C5-O7-H16 -43°; C4-C5-C8-N9 -65°; hydrogen bond O7-H···O3 1.84 Å, 10.6
5: C1-S2-C4-C5 -77°; S2-C4-C5-O6 68°; C4-C5-O6-H15 -170°; C4-C5-O7-H16 44°; C4-C5-C8-N9 67°; hydrogen bond O7-H···O3 1.78 Å, 11.6

### C[S@@](=O)CC(O)(O)c1ccc(C#N)cc1

1: C1-S2-C4-C5 -164°; S2-C4-C5-O6 66°; C4-C5-O6-H21 -44°; C4-C5-O7-H22 167°; C4-C5-C8-C9 79°; hydrogen bond O6-H···O3 1.82 Å, 0.0
2: C1-S2-C4-C5 -79°; S2-C4-C5-O6 67°; C4-C5-O6-H21 -171°; C4-C5-O7-H22 46°; C4-C5-C8-C9 99°; hydrogen bond O7-H···O3 1.77 Å, 1.5
3: C1-S2-C4-C5 -164°; S2-C4-C5-O6 -178°; C4-C5-O6-H21 -161°; C4-C5-O7-H22 -38°; C4-C5-C8-C9 -77°; hydrogen bond O7-H···O3 1.84 Å, 9.8
4: C1-S2-C4-C5 -84°; S2-C4-C5-O6 -173°; C4-C5-O6-H21 166°; C4-C5-O7-H22 47°; C4-C5-C8-C9 -111°; hydrogen bond O7-H···O3 1.79 Å, 14.4

### C[S@@](=O)CC(O)(O)c1ccccc1

1: C1-S2-C4-C5 -163°; S2-C4-C5-O6 66°; C4-C5-O6-H19 -45°; C4-C5-O7-H20 170°; C4-C5-C8-C9 -93°; hydrogen bond O6-H···O3 1.84 Å, 0.0
2: C1-S2-C4-C5 -78°; S2-C4-C5-O6 66°; C4-C5-O6-H19 -177°; C4-C5-O7-H20 46°; C4-C5-C8-C9 100°; hydrogen bond O7-H···O3 1.79 Å, 1.1
3: C1-S2-C4-C5 -164°; S2-C4-C5-O6 -177°; C4-C5-O6-H19 -172°; C4-C5-O7-H20 -40°; C4-C5-C8-C9 -72°; hydrogen bond O7-H···O3 1.85 Å, 9.9
4: C1-S2-C4-C5 -82°; S2-C4-C5-O6 -58°; C4-C5-O6-H19 47°; C4-C5-O7-H20 172°; C4-C5-C8-C9 -112°; hydrogen bond O6-H···O3 1.80 Å, 12.7

### C[S@@](=O)CC(O)(O)c1ccco1

1: C1-S2-C4-C5 -164°; S2-C4-C5-O6 66°; C4-C5-O6-H18 -44°; C4-C5-O7-H19 173°; C4-C5-C8-C9 -121°; hydrogen bond O6-H···O3 1.85 Å, 0.0
2: C1-S2-C4-C5 -77°; S2-C4-C5-O6 67°; C4-C5-O6-H18 -177°; C4-C5-O7-H19 45°; C4-C5-C8-C9 119°; hydrogen bond O7-H···O3 1.79 Å, 0.9
3: C1-S2-C4-C5 -166°; S2-C4-C5-O6 66°; C4-C5-O6-H18 -41°; C4-C5-O7-H19 -172°; C4-C5-C8-C9 126°; hydrogen bond O6-H···O3 1.85 Å, 6.0
4: C1-S2-C4-C5 -78°; S2-C4-C5-O6 -173°; C4-C5-O6-H18 174°; C4-C5-O7-H19 44°; C4-C5-C8-C9 -128°; hydrogen bond O7-H···O3 1.79 Å, 6.2